Bonds broken and formed, computed (gas phase, 298.15 K, bond dissociation enthalpies in kcal/mol, ±0.5 kcal/mol):

CS(=O)(=O)c1cocc1-c1ccccc1 + chlorine (ClCl) -> hydrogen chloride (Cl) + CS(=O)(=O)c1cocc1-c1ccccc1Cl; broken H-C in CS(=O)(=O)c1cocc1-c1ccccc1 112.9, Cl-Cl in chlorine (ClCl) 57.8; formed H-Cl in hydrogen chloride (Cl) 103.0, C-Cl in CS(=O)(=O)c1cocc1-c1ccccc1Cl 95.9; ΔH 170.7 - 198.9 = -28.2 kcal/mol

CC(=O)CC(=O)OC(C)C + bromine (BrBr) -> CC(C)OC(=O)CBr + CC(=O)Br; broken C-C in CC(=O)CC(=O)OC(C)C 78.2, Br-Br in bromine (BrBr) 46.0; formed C-Br in CC(C)OC(=O)CBr 63.4, C-Br in CC(=O)Br 69.3; ΔH 124.2 - 132.7 = -8.5 kcal/mol

C=CCOCC=CC#N + hydrogen chloride (Cl) -> C=CC(Cl)OCC=CC#N + hydrogen ([H][H]); broken C-H in C=CCOCC=CC#N 81.7, Cl-H in hydrogen chloride (Cl) 103.0; formed C-Cl in C=CC(Cl)OCC=CC#N 68.9, H-H in hydrogen ([H][H]) 104.1; ΔH 184.7 - 173.0 = 11.7 kcal/mol

C=CC(CCl)OCC=CSC + chlorine (ClCl) -> C=CC(Cl)(CCl)OCC=CSC + hydrogen chloride (Cl); broken C-H in C=CC(CCl)OCC=CSC 82.8, Cl-Cl in chlorine (ClCl) 57.8; formed C-Cl in C=CC(Cl)(CCl)OCC=CSC 68.8, H-Cl in hydrogen chloride (Cl) 103.0; ΔH 140.6 - 171.8 = -31.2 kcal/mol

CC(CCC1CC1)C(F)(F)F + chloromethane (CCl) -> CCC(C)C(F)(F)F + chloromethylcyclopropane (ClCC1CC1); broken C-C in CC(CCC1CC1)C(F)(F)F 87.0, C-Cl in chloromethane (CCl) 83.6; formed C-C in CCC(C)C(F)(F)F 90.1, C-Cl in chloromethylcyclopropane (ClCC1CC1) 82.3; ΔH 170.6 - 172.4 = -1.8 kcal/mol

NCNc1nnns1 + hydrogen fluoride (F) -> Fc1nnns1 + NCN; broken C-N in NCNc1nnns1 109.6, F-H in hydrogen fluoride (F) 136.3; formed C-F in Fc1nnns1 122.4, N-H in NCN 99.8; ΔH 245.9 - 222.2 = 23.7 kcal/mol

C=CN(C)CN(C)C + chlorine (ClCl) -> hydrogen chloride (Cl) + C=CN(C)C(Cl)N(C)C; broken H-C in C=CN(C)CN(C)C 91.7, Cl-Cl in chlorine (ClCl) 57.8; formed H-Cl in hydrogen chloride (Cl) 103.0, C-Cl in C=CN(C)C(Cl)N(C)C 79.5; ΔH 149.5 - 182.5 = -33.0 kcal/mol